## Enthalpies of isomers of C13H24S, computed (isolated molecules, 298.15 K, from a machine-learned potential, ±0.6 kcal/mol)

isomer: relative enthalpy (kcal/mol)
CC(C)(C)[C@@H]1SCC[C@@H]2CCCC[C@@H]21: 0.0
CC(C)(C)[C@@H]1CCC[C@@H]2SCCC[C@@H]21: 0.9
CC(C)(C)[C@@H]1CCC[C@@H]2CCS[C@H]2C1: 4.0
CC(C)(C)[C@@]12CCCC[C@@H]1C[C@H](S)C2: 5.1
CC[C@@H]1CCS[C@H]2CCCCC[C@H]2C1: 10.0
CC(C)(C)[C@@]12CCCCC[C@@H]1CSC2: 11.7
C=C[C@@H](S/C=C/C(C)(C)C)C(C)(C)C: 30.8